**Tautomeric equilibria, calculated (gas phase, 298.15 K, machine-learned potential, ±0.03 eV)**

tautomer A: tautomer B | ΔH (A to B) (eV) | ΔG (A to B) (eV)
- O=CC(O)C(O)c1ccc(C(F)(F)F)cc1: O=C(CO)C(O)c1ccc(C(F)(F)F)cc1 | -0.077 | -0.101
- O=CC(O)C(O)c1ccc(C(F)(F)F)cc1: OC=C(O)C(O)c1ccc(C(F)(F)F)cc1 | 0.296 | 0.274
- O=CC(O)C(O)c1ccc(C(F)(F)F)cc1: OCC(O)=C(O)c1ccc(C(F)(F)F)cc1 | 0.208 | 0.202
- O=CC(O)C(O)c1ccc(C(F)(F)F)cc1: O=C(c1ccc(C(F)(F)F)cc1)C(O)CO | -0.148 | -0.152
- O=CC(O)C(O)c1ccc(Cl)cc1: O=C(CO)C(O)c1ccc(Cl)cc1 | -0.085 | -0.110
- O=CC(O)C(O)c1ccc(Cl)cc1: O=C(c1ccc(Cl)cc1)C(O)CO | -0.184 | -0.188
- O=CC(O)C(O)c1ccc(Cl)cc1: OCC(O)=C(O)c1ccc(Cl)cc1 | 0.212 | 0.205
- O=CC(O)C(O)c1ccc(Cl)cc1: OC=C(O)C(O)c1ccc(Cl)cc1 | 0.300 | 0.277